Deprotonation enthalpies (computed, gas phase, 298.15 K, ±0.02 eV):

N#CC(N)CC(N)=O:

ion formed: atom | deprotonation enthalpy (eV)
N#CC(N)CC([NH-])=O: N | 15.047
N#CC(N)[CH-]C(N)=O: C | 15.592
N#C[C-](N)CC(N)=O: C | 15.801

NNc1nnc(N)o1:

[NH-]c1nnc(NN)o1: N | 15.187
N[N-]c1nnc(N)o1: N | 15.302
[NH-]Nc1nnc(N)o1: N | 16.384

Nc1ccc(C=S)cc1:

[NH-]c1ccc(C=S)cc1: N | 14.797

CCCC(=O)CCC:

CC[CH-]C(=O)CCC: C | 15.850